Calculated positions (Å), relaxed molecules. Atoms in the order of the SMILES, hydrogens last

**O=[N+]([O-])c1ccc(Br)o1**

atom x y z
O1 0.311 -2.747 0.700
N2 -0.065 -2.056 -0.232
O3 -0.486 -2.456 -1.310
C4 -0.021 -0.636 -0.074
C5 -0.362 0.355 -0.932
C6 -0.103 1.564 -0.223
C7 0.368 1.182 0.993
Br8 0.918 2.158 2.459
O9 0.427 -0.165 1.109
H10 -0.743 0.225 -1.929
H11 -0.244 2.575 -0.561

**CC/C=C/C=C\C=C/c1ccc(F)cc1**

atom x y z
C1 5.005 -1.150 2.623
C2 3.560 -1.446 3.021
C3 2.623 -0.378 2.563
C4 1.601 -0.571 1.714
C5 0.729 0.499 1.271
C6 -0.320 0.380 0.427
C7 -0.806 -0.866 -0.131
C8 -1.754 -1.000 -1.081
C9 -2.421 0.073 -1.832
C10 -1.744 1.211 -2.285
C11 -2.402 2.201 -3.004
C12 -3.749 2.040 -3.270
F13 -4.392 2.993 -3.965
C14 -4.453 0.923 -2.861
C15 -3.778 -0.060 -2.151
H16 5.333 -0.198 3.040
H17 5.678 -1.925 2.982
H18 5.100 -1.089 1.539
H19 3.246 -2.406 2.607
H20 3.504 -1.536 4.109
H21 2.809 0.627 2.932
H22 1.425 -1.571 1.336
H23 0.961 1.485 1.657
H24 -0.866 1.279 0.174
H25 -0.413 -1.781 0.292
H26 -2.085 -2.004 -1.316
H27 -0.684 1.308 -2.098
H28 -1.885 3.077 -3.365
H29 -5.502 0.831 -3.102
H30 -4.313 -0.943 -1.827

**COC[C@@H](Cl)CCOC(F)(F)F**

atom x y z
C1 2.228 0.881 -1.955
O2 1.268 -0.069 -1.552
C3 0.000 0.514 -1.394
C4 -1.015 -0.562 -1.082
Cl5 -1.385 -1.507 -2.561
C6 -0.569 -1.530 0.003
C7 -0.157 -0.832 1.277
O8 -1.276 -0.029 1.709
C9 -1.059 0.706 2.803
F10 -2.161 1.376 3.082
F11 -0.736 -0.037 3.868
F12 -0.062 1.588 2.639
H13 3.178 0.363 -2.048
H14 2.324 1.683 -1.216
H15 1.961 1.322 -2.919
H16 0.012 1.237 -0.567
H17 -0.299 1.048 -2.301
H18 -1.949 -0.082 -0.801
H19 -1.378 -2.229 0.207
H20 0.287 -2.097 -0.359
H21 0.704 -0.186 1.114
H22 0.080 -1.558 2.053

**NC[C@@H](S)C(=O)O**

atom x y z
N1 -0.594 1.211 1.178
C2 -0.889 -0.166 0.807
C3 -0.316 -0.511 -0.564
S4 -0.884 0.637 -1.857
C5 1.193 -0.539 -0.545
O6 1.889 -0.006 0.282
O7 1.695 -1.248 -1.570
H8 -1.156 1.492 1.968
H9 0.381 1.293 1.433
H10 -1.970 -0.284 0.751
H11 -0.505 -0.901 1.522
H12 -0.665 -1.496 -0.873
H13 -0.834 1.695 -1.031
H14 2.655 -1.180 -1.505